Proton affinities (calculated, isolated molecules, 298.15 K, ±2 kJ/mol)

CCCC(=O)NCOC

ion formed	atom	proton affinity (kJ/mol)
CCCC(=[OH+])NCOC	O	903

CCn1ccc(N)n1

ion formed	atom	proton affinity (kJ/mol)
CCn1ccc(N)[nH+]1	N	943
CCn1ccc([NH3+])n1	N	898

COc1ccc(-c2ccc(C(C)=O)cc2)cc1

ion formed	atom	proton affinity (kJ/mol)
COc1ccc(-c2ccc(C(C)=[OH+])cc2)cc1	O	894
C[OH+]c1ccc(-c2ccc(C(C)=O)cc2)cc1	O	782

C#CC(N)C(=O)NCOC(C)=O

ion formed	atom	proton affinity (kJ/mol)
C#CC([NH3+])C(=O)NCOC(C)=O	N	921
C#CC(N)C(=[OH+])NCOC(C)=O	O	919

O=C(O)C1C=CNC=C1

ion formed	atom	proton affinity (kJ/mol)
O=C(O)C1C=C[NH2+]C=C1	N	869
OC(=[OH+])C1C=CNC=C1	O	859

O=C1OC(Cl)CC1Cc1ccccc1

ion formed	atom	proton affinity (kJ/mol)
[OH+]=C1OC(Cl)CC1Cc1ccccc1	O	845

CC(=O)OC1CCCC(OC(C)=O)N1

ion formed	atom	proton affinity (kJ/mol)
CC(=O)OC1CCCC(OC(C)=O)[NH2+]1	N	951

FCNCBr

ion formed	atom	proton affinity (kJ/mol)
FC[NH2+]CBr	N	828

O=C1CC(O)CCN1F

ion formed	atom	proton affinity (kJ/mol)
OC1CCN(F)C(=[OH+])C1	O	881
O=C1CC([OH2+])CCN1F	O	752

CS(=O)(=O)C1C(=O)NC(=O)C1CCl

ion formed	atom	proton affinity (kJ/mol)
CS(=O)(=O)C1C(=[OH+])NC(=O)C1CCl	O	818
CS(=O)(=O)C1C(=O)NC(=[OH+])C1CCl	O	807
CS(=O)(=[OH+])C1C(=O)NC(=O)C1CCl	O	804

COC(=O)CC(=O)O

ion formed	atom	proton affinity (kJ/mol)
COC(=[OH+])CC(=O)O	O	858

C=CCC(OC)c1ccccc1

ion formed	atom	proton affinity (kJ/mol)
C=CCC([OH+]C)c1ccccc1	O	858